A distorted molecule, computed positions (Å) and forces (kJ/mol/Å, ±0.9). Atoms in the order of the SMILES, hydrogens last

# OC/C=C\C=N\B(O)O

Energy above the relaxed shape: 62.9 kJ/mol

{"atoms": ["O", "C", "C", "C", "C", "N", "B", "O", "O", "H", "H", "H", "H", "H", "H", "H", "H"],
 "positions": [[2.285, -2.553, -0.017], [1.208, -1.629, -0.101], [0.441, -1.566, 1.183], [-0.431, -0.619, 1.567], [-0.897, 0.633, 0.839], [-0.554, 0.677, -0.467], [-1.034, 1.862, -1.166], [-2.204, 2.457, -0.801], [-0.328, 2.374, -2.215], [2.942, -2.193, 0.581], [1.546, -0.634, -0.395], [0.565, -1.983, -0.905], [0.64, -2.387, 1.863], [-0.883, -0.702, 2.548], [-1.399, 1.304, 1.315], [-2.413, 3.205, -1.365], [0.45, 1.845, -2.4]],
 "forces": [[-1.0, -0.4, -0.7], [2.1, -0.1, -1.2], [-7.6, 29.8, -22.4], [-96.4, 160.4, 30.6], [531.4, -662.7, -585.1], [-122.6, 61.7, 316.8], [4.1, 8.1, -17.1], [-7.5, 9.9, -2.3], [1.4, 0.0, -4.8], [0.2, 0.9, 0.3], [0.4, 0.9, 0.1], [0.0, -0.4, 0.7], [-7.8, 4.1, -1.4], [8.1, -23.0, 13.1], [-302.9, 409.7, 270.7], [0.3, -1.2, 1.8], [-2.3, 2.5, 1.0]]}

Bond to hydrogen, length, relaxed length, force on H away from its neighbour:
O1–H10 0.959 0.959 0.7
C2–H11 1.091 1.091 0.9
C2–H12 1.089 1.089 -0.4
C3–H13 1.084 1.084 -5.4
C4–H14 1.083 1.083 10.2
C5–H15 0.964 1.096 576.7
O8–H16 0.960 0.960 -2.1
O9–H17 0.959 0.959 -3.4